Distorted molecules, calculated positions (bohr), relaxed positions (bohr), forces (hartree/bohr, ±0.00018) and work on the way back, half of force times distance (hartree). Atoms in the order of the SMILES, hydrogens last

C=CCCSCc1ccncc1

atom x y z x0 y0 z0 Fx Fy Fz work
C1 -4.660 1.986 4.125 -4.660 1.986 4.125 0.0018 0.0011 -0.0004 0.0000
C2 -5.356 1.182 1.843 -5.356 1.182 1.843 0.0577 0.0380 0.0066 0.0000
C3 -3.902 1.670 -0.534 -3.902 1.670 -0.534 0.0012 0.0004 0.0004 0.0000
C4 -2.935 -0.796 -1.677 -2.935 -0.796 -1.677 0.0001 0.0000 0.0001 0.0000
S5 -1.225 -0.414 -4.604 -1.225 -0.414 -4.604 -0.0001 0.0000 0.0002 0.0000
C6 1.575 1.218 -3.480 1.575 1.218 -3.480 0.0002 0.0001 -0.0001 0.0000
C7 2.945 -0.203 -1.449 2.945 -0.203 -1.449 0.0000 -0.0002 -0.0002 0.0000
C8 4.117 -2.510 -1.938 4.117 -2.510 -1.938 -0.0003 0.0000 -0.0001 0.0000
C9 5.333 -3.763 0.016 5.333 -3.763 0.016 0.0000 0.0003 0.0003 0.0000
N10 5.447 -2.901 2.392 5.447 -2.901 2.392 -0.0001 0.0001 -0.0001 0.0000
C11 4.313 -0.700 2.847 4.313 -0.700 2.847 0.0000 -0.0002 -0.0001 0.0000
C12 3.056 0.705 1.012 3.056 0.705 1.012 -0.0001 0.0004 0.0005 0.0000
H13 -2.966 3.104 4.380 -2.966 3.104 4.380 0.0000 0.0000 0.0003 0.0000
H14 -5.760 1.559 5.790 -5.760 1.559 5.790 -0.0003 -0.0002 0.0001 0.0000
H15 -6.926 0.147 1.670 -7.063 0.059 1.656 -0.0608 -0.0399 -0.0066 0.0060
H16 -5.091 2.618 -1.928 -5.091 2.618 -1.928 -0.0001 0.0001 -0.0001 0.0000
H17 -2.323 2.926 -0.117 -2.323 2.926 -0.117 0.0004 0.0003 -0.0003 0.0000
H18 -4.514 -2.031 -2.155 -4.514 -2.031 -2.155 0.0000 -0.0002 -0.0001 0.0000
H19 -1.748 -1.807 -0.328 -1.748 -1.807 -0.328 0.0000 0.0002 -0.0001 0.0000
H20 2.756 1.405 -5.157 2.756 1.405 -5.157 0.0000 0.0001 -0.0001 0.0000
H21 1.086 3.111 -2.839 1.086 3.111 -2.839 0.0000 -0.0001 0.0000 0.0000
H22 4.060 -3.328 -3.810 4.060 -3.328 -3.810 0.0000 0.0000 0.0001 0.0000
H23 6.264 -5.550 -0.331 6.264 -5.550 -0.331 0.0001 -0.0002 0.0000 0.0000
H24 4.407 -0.020 4.774 4.407 -0.020 4.774 0.0001 0.0000 0.0000 0.0000
H25 2.182 2.486 1.510 2.182 2.486 1.510 0.0001 -0.0002 -0.0001 0.0000

Sum of the work: 0.0060 hartree. Energy above the relaxed shape: 0.0054 hartree

C=C[C@H](N/C=C/C#CC)c1ccco1

atom x y z x0 y0 z0 Fx Fy Fz work
C1 3.572 -1.843 -2.810 3.572 -1.843 -2.810 0.0000 -0.0001 -0.0001 0.0000
C2 1.084 -2.124 -3.005 1.084 -2.124 -3.005 -0.0001 -0.0002 -0.0004 0.0000
C3 -0.743 -1.849 -0.837 -0.743 -1.849 -0.837 0.0003 -0.0004 0.0000 0.0000
N4 0.439 -0.948 1.472 0.439 -0.948 1.472 0.0001 -0.0002 -0.0001 0.0000
C5 0.804 1.604 1.854 0.804 1.604 1.854 0.0000 0.0009 0.0002 0.0000
C6 0.759 3.411 0.061 0.759 3.411 0.061 0.0002 0.0001 0.0009 0.0000
C7 1.227 5.996 0.642 1.227 5.996 0.642 -0.0002 -0.0018 -0.0005 0.0000
C8 1.623 8.206 1.067 1.623 8.206 1.067 0.0003 0.0020 0.0004 0.0000
C9 2.104 10.871 1.598 2.104 10.871 1.598 -0.0003 -0.0009 -0.0001 0.0000
C10 -2.020 -4.312 -0.346 -2.020 -4.312 -0.346 -0.0003 -0.0009 -0.0001 0.0000
C11 -1.520 -6.730 -1.036 -1.520 -6.730 -1.036 0.0022 -0.0038 -0.0021 0.0000
C12 -3.452 -8.258 0.089 -3.452 -8.258 0.089 -0.0089 -0.0865 -0.0065 0.0000
C13 -4.965 -6.648 1.379 -4.965 -6.648 1.379 -0.0040 -0.0040 0.0021 0.0000
O14 -4.128 -4.228 1.139 -4.128 -4.228 1.139 0.0000 -0.0012 -0.0001 0.0000
H15 4.436 -1.376 -1.020 4.436 -1.376 -1.020 0.0000 0.0001 0.0002 0.0000
H16 4.781 -2.056 -4.440 4.781 -2.056 -4.440 -0.0001 0.0000 -0.0001 0.0000
H17 0.223 -2.573 -4.810 0.223 -2.573 -4.810 0.0001 0.0002 0.0003 0.0000
H18 -2.207 -0.488 -1.407 -2.207 -0.488 -1.407 -0.0001 0.0000 0.0000 0.0000
H19 -0.061 -1.913 3.028 -0.061 -1.913 3.028 0.0000 -0.0001 0.0001 0.0000
H20 1.219 2.110 3.792 1.219 2.110 3.792 -0.0001 -0.0001 -0.0005 0.0000
H21 0.414 2.929 -1.894 0.414 2.929 -1.894 0.0000 -0.0001 -0.0006 0.0000
H22 1.859 11.266 3.601 1.859 11.266 3.601 0.0000 0.0002 0.0002 0.0000
H23 0.804 12.072 0.549 0.804 12.072 0.549 0.0000 0.0000 0.0000 0.0000
H24 4.024 11.395 1.074 4.024 11.395 1.074 0.0001 0.0001 -0.0001 0.0000
H25 0.037 -7.339 -2.192 0.037 -7.339 -2.192 -0.0002 0.0002 0.0001 0.0000
H26 -3.747 -10.876 -0.090 -3.678 -10.271 -0.049 0.0105 0.0964 0.0069 0.0297
H27 -6.634 -6.900 2.507 -6.634 -6.900 2.507 0.0003 0.0000 -0.0003 0.0000

Sum of the work: 0.0297 hartree. Energy above the relaxed shape: 0.0398 hartree

[N-]=[N+]=N/C=C/C1CCC1

atom x y z x0 y0 z0 Fx Fy Fz work
N1 -0.333 -9.743 -2.506 -0.333 -9.743 -2.506 0.0000 0.0011 0.0011 0.0000
N2 -0.256 -7.972 -1.300 -0.256 -7.972 -1.300 0.0005 0.0106 0.0018 0.0000
N3 -0.171 -6.211 0.230 -0.171 -6.211 0.230 -0.0004 -0.0294 0.0223 0.0000
C4 -0.117 -3.774 -0.637 -0.121 -3.761 -0.843 -0.0036 -0.0278 -0.1283 0.0130
C5 -0.030 -1.719 0.629 -0.030 -1.719 0.629 0.0025 0.0442 0.0537 0.0000
C6 0.019 0.905 -0.355 0.019 0.905 -0.355 -0.0004 -0.0016 -0.0026 0.0000
C7 -1.930 2.833 0.682 -1.930 2.833 0.682 -0.0005 -0.0006 0.0003 0.0000
C8 0.146 4.877 0.562 0.146 4.877 0.562 0.0003 -0.0008 -0.0002 0.0000
C9 2.117 2.727 0.572 2.117 2.727 0.572 0.0001 -0.0006 0.0007 0.0000
H10 -0.161 -3.634 -2.888 -0.161 -3.634 -2.888 0.0009 -0.0015 0.0474 0.0000
H11 0.006 -1.977 2.663 0.006 -1.977 2.663 0.0003 0.0062 0.0042 0.0000
H12 -0.036 0.901 -2.419 -0.036 0.901 -2.419 0.0000 -0.0004 0.0001 0.0000
H13 -3.661 3.115 -0.391 -3.661 3.115 -0.391 0.0003 -0.0001 0.0001 0.0000
H14 -2.412 2.378 2.634 -2.412 2.378 2.634 0.0001 0.0001 -0.0003 0.0000
H15 0.124 5.857 -1.246 0.124 5.857 -1.246 -0.0001 0.0003 -0.0004 0.0000
H16 0.223 6.261 2.076 0.223 6.261 2.076 0.0000 0.0002 0.0003 0.0000
H17 2.680 2.246 2.495 2.680 2.246 2.495 -0.0001 0.0001 -0.0001 0.0000
H18 3.798 2.919 -0.593 3.798 2.919 -0.593 0.0002 0.0001 -0.0002 0.0000

Sum of the work: 0.0130 hartree. Energy above the relaxed shape: 0.0137 hartree

O=[N+]([O-])c1ccc(/C=C/C=C\C=C/Br)cc1

atom x y z x0 y0 z0 Fx Fy Fz work
O1 2.992 -9.471 4.159 2.992 -9.471 4.159 0.0000 0.0000 0.0000 0.0000
N2 3.892 -8.825 2.132 3.892 -8.825 2.132 0.0001 0.0000 -0.0003 0.0000
O3 5.404 -10.068 0.905 5.404 -10.068 0.905 -0.0001 0.0001 0.0002 0.0000
C4 3.099 -6.382 1.096 3.099 -6.382 1.096 0.0000 0.0000 0.0002 0.0000
C5 4.092 -5.591 -1.191 4.092 -5.591 -1.191 0.0001 0.0001 -0.0005 0.0000
C6 3.326 -3.275 -2.149 3.326 -3.275 -2.149 0.0001 -0.0004 0.0002 0.0000
C7 1.594 -1.753 -0.854 1.594 -1.753 -0.854 -0.0006 0.0005 0.0002 0.0000
C8 0.870 0.664 -1.972 0.870 0.664 -1.972 0.0005 -0.0003 -0.0004 0.0000
C9 -0.763 2.361 -1.003 -0.763 2.361 -1.003 -0.0002 0.0002 0.0001 0.0000
C10 -1.340 4.699 -2.281 -1.340 4.699 -2.281 0.0010 -0.0003 -0.0011 0.0000
C11 -2.940 6.522 -1.474 -2.940 6.522 -1.474 -0.0022 0.0005 0.0029 0.0000
C12 -4.381 6.457 0.843 -4.381 6.457 0.843 0.0051 -0.0154 0.0065 0.0000
C13 -5.970 8.254 1.645 -5.970 8.254 1.645 0.0216 -0.1066 0.0660 0.0000
Br14 -6.559 10.900 0.084 -6.639 11.261 -0.128 -0.0309 0.1327 -0.0761 0.0333
C15 0.633 -2.624 1.458 0.633 -2.624 1.458 0.0003 -0.0003 -0.0001 0.0000
C16 1.375 -4.930 2.441 1.375 -4.930 2.441 -0.0002 -0.0001 0.0004 0.0000
H17 5.424 -6.774 -2.181 5.424 -6.774 -2.181 0.0001 -0.0001 0.0001 0.0000
H18 4.080 -2.628 -3.935 4.080 -2.628 -3.935 0.0001 0.0000 -0.0001 0.0000
H19 1.758 1.102 -3.768 1.758 1.102 -3.768 -0.0001 0.0000 0.0002 0.0000
H20 -1.681 1.980 0.785 -1.681 1.980 0.785 0.0000 0.0002 -0.0002 0.0000
H21 -0.380 5.001 -4.066 -0.380 5.001 -4.066 -0.0001 -0.0002 0.0003 0.0000
H22 -3.180 8.179 -2.646 -3.180 8.179 -2.646 0.0008 -0.0002 -0.0010 0.0000
H23 -4.200 4.836 2.079 -4.200 4.836 2.079 0.0013 -0.0008 -0.0014 0.0000
H24 -7.009 8.121 3.391 -7.009 8.121 3.391 0.0034 -0.0099 0.0041 0.0000
H25 -0.708 -1.497 2.504 -0.708 -1.497 2.504 -0.0001 0.0002 0.0000 0.0000
H26 0.648 -5.622 4.215 0.648 -5.622 4.215 0.0001 0.0002 -0.0001 0.0000

Sum of the work: 0.0333 hartree. Energy above the relaxed shape: 0.0277 hartree

C=C[C@H]1CCC=C1N

atom x y z x0 y0 z0 Fx Fy Fz work
C1 2.935 -1.665 3.860 3.032 -1.357 4.149 0.0932 0.0898 0.1481 0.0397
C2 1.397 -0.068 3.086 1.441 0.060 2.805 -0.1218 0.1296 -0.0840 0.0174
C3 -0.446 -0.833 0.708 -0.021 -0.845 0.560 0.1586 -0.0382 -0.0113 0.0348
C4 -3.082 -0.252 0.560 -2.862 -0.227 0.694 0.0145 0.0252 -0.0066 0.0015
C5 -3.649 0.375 -2.288 -3.681 0.330 -2.041 0.0024 -0.0271 0.0824 0.0107
C6 -1.185 1.033 -3.209 -1.242 1.119 -3.272 -0.0448 0.0370 -0.0743 0.0052
C7 0.718 0.305 -1.837 0.757 0.448 -1.872 -0.0700 0.0123 0.0379 -0.0011
N8 3.030 0.551 -2.532 3.311 0.546 -2.467 0.2044 0.0247 -0.0089 0.0284
H9 4.259 -0.797 6.177 4.051 -0.593 5.745 -0.0313 -0.0210 -0.0694 0.0161
H10 3.331 -3.424 3.925 3.336 -3.325 3.687 0.0145 -0.1208 -0.0178 -0.0038
H11 1.174 2.291 3.536 1.167 2.031 3.310 0.0127 -0.0745 -0.0033 0.0100
H12 0.319 -2.869 0.596 0.299 -2.878 0.344 -0.0300 0.0152 -0.0036 0.0007
H13 -3.893 -1.771 1.477 -3.944 -1.731 1.586 -0.0413 -0.0249 0.0138 0.0013
H14 -3.056 1.394 1.698 -3.103 1.477 1.827 -0.0232 0.0231 0.0125 0.0023
H15 -4.253 -1.431 -2.792 -4.461 -1.355 -2.949 -0.0245 -0.0235 -0.0328 0.0042
H16 -5.037 1.741 -2.011 -5.138 1.783 -2.118 -0.0288 0.0240 -0.0214 0.0031
H17 -1.310 1.900 -5.143 -1.131 1.970 -5.125 0.0214 -0.0086 0.0197 0.0018
H18 4.116 1.675 -3.993 3.748 1.711 -3.905 -0.0668 -0.0338 0.0371 0.0133
H19 4.491 0.523 -1.133 4.438 0.831 -0.957 -0.0393 -0.0085 -0.0181 -0.0019

Sum of the work: 0.1838 hartree. Energy above the relaxed shape: 0.2102 hartree